## Computed conformers of COCCSCC1CCC1 (isolated molecules, atoms numbered as in the SMILES, hydrogens last, machine-learned potential, ±0.004 eV)

conformer	shape	energy above the lowest (eV)
1	C1-O2-C3-C4 -178°; O2-C3-C4-S5 69°; C3-C4-S5-C6 -81°; C4-S5-C6-C7 -176°; S5-C6-C7-C8 -173°	0.000
2	C1-O2-C3-C4 -180°; O2-C3-C4-S5 69°; C3-C4-S5-C6 -80°; C4-S5-C6-C7 -167°; S5-C6-C7-C8 69°	0.003
3	C1-O2-C3-C4 175°; O2-C3-C4-S5 -71°; C3-C4-S5-C6 83°; C4-S5-C6-C7 95°; S5-C6-C7-C8 57°	0.023
4	C1-O2-C3-C4 74°; O2-C3-C4-S5 174°; C3-C4-S5-C6 -77°; C4-S5-C6-C7 -74°; S5-C6-C7-C8 -170°	0.037
5	C1-O2-C3-C4 83°; O2-C3-C4-S5 75°; C3-C4-S5-C6 -66°; C4-S5-C6-C7 -62°; S5-C6-C7-C8 -168°	0.041